Conformers of COC(=O)CNC(=O)CP(C)C (calculated, isolated molecules, atoms numbered as in the SMILES, hydrogens last, ±0.1 kcal/mol):

conformer,shape,relative energy (kcal/mol)
1,C1-O2-C3-O4 1°; O2-C3-C5-N6 165°; C3-C5-N6-C7 -67°; C5-N6-C7-O8 -11°; N6-C7-C9-P10 -51°,0.00
2,C1-O2-C3-O4 0°; O2-C3-C5-N6 179°; C3-C5-N6-C7 -145°; C5-N6-C7-O8 -11°; N6-C7-C9-P10 -101°,0.17
3,C1-O2-C3-O4 0°; O2-C3-C5-N6 -178°; C3-C5-N6-C7 -169°; C5-N6-C7-O8 -6°; N6-C7-C9-P10 -87°,0.72
4,C1-O2-C3-O4 0°; O2-C3-C5-N6 -180°; C3-C5-N6-C7 -178°; C5-N6-C7-O8 2°; N6-C7-C9-P10 104°,0.73
5,C1-O2-C3-O4 0°; O2-C3-C5-N6 -180°; C3-C5-N6-C7 172°; C5-N6-C7-O8 3°; N6-C7-C9-P10 63°,0.85